Calculated isomers (gas phase, 298.15 K):

C3H10P2 (±1 kJ/mol)

isomer,relative enthalpy (kJ/mol)
C[P@@H]P(C)C,0
CP(C)CP,25

C12H26FN3O5S2Si (±1.4 kJ/mol)

isomer,relative enthalpy (kJ/mol)
C[Si](C)(C)[C@@]1(S(N)(=O)=O)NC[C@H](S(N)(=O)=O)[C@@]2(O)CCC[C@H](F)[C@@H]21,0
C[Si](C)(C)[C@@]1(S(N)(=O)=O)NC[C@@H](S(N)(=O)=O)[C@]2(O)CCC[C@@H](F)[C@H]21,3
C[Si](C)(C)[C@@]1(S(N)(=O)=O)NC[C@@H](S(N)(=O)=O)[C@]2(O)CCC[C@@H](F)[C@@H]21,17
C[Si](C)(C)[C@@]1(S(N)(=O)=O)NC[C@H](S(N)(=O)=O)[C@@]2(O)CCC[C@H](F)[C@H]21,27

C10H17NS (±2 kJ/mol)

isomer,relative enthalpy (kJ/mol)
CC(C)c1csc(C(C)(C)C)n1,0
CN(C)c1ccc(C(C)(C)C)s1,88
CN(C)c1cscc1C(C)(C)C,100
C=C[C@@H](N/C=C/C1CCC1)SC,261

C5H12NOP (±0.8 kJ/mol)

isomer,relative enthalpy (kJ/mol)
CP(C)[C@@H](O)/C=C\N,0
CP(C)[C@@H](O)/C=C/N,2

C9H10FNOS (±1 kJ/mol)

isomer,relative enthalpy (kJ/mol)
C[S@@](=O)[N@@]1C[C@@H]1c1ccc(F)cc1,0
C[S@@](=O)[N@]1C[C@H]1c1ccc(F)cc1,1
C[S@@](=O)[N@]1C[C@@H]1c1ccc(F)cc1,18
C[S@@](=O)[N@@]1C[C@H]1c1ccc(F)cc1,25

C12H19NO3S (±3 kJ/mol)

isomer,relative enthalpy (kJ/mol)
COC(=O)[C@@]12CCC[C@@H]1CC[C@@H](NC(C)=O)S2,0
CC(C)[C@@]1(C#N)CCC[C@H]2CO[C@@H](O)O[C@@]21S,115